Conformers, computed (gas phase, atoms numbered as in the SMILES, hydrogens last, from a machine-learned potential, ±0.4 kJ/mol):

NN/C(=N/O)[C@@H]1CCC[C@H]2[C@@H]1CCN[C@@H]2F

| conformer | shape | ΔE (kJ/mol) |
| --- | --- | --- |
| 1 | H17-N1-N2-C3 -85°; N1-N2-C3-N4 13°; C3-N4-O5-H20 179°; N2-C3-C6-C7 28°; C3 on C6 equatorial; C15 on C10 equatorial; C12 on C11 axial; C9 on C10 axial; C6 on C11 equatorial; F16 on C15 axial | 0.0 |
| 2 | H17-N1-N2-C3 -86°; N1-N2-C3-N4 16°; C3-N4-O5-H20 -176°; N2-C3-C6-C7 -137°; C3 on C6 equatorial; C15 on C10 equatorial; C12 on C11 axial; C9 on C10 axial; C6 on C11 equatorial; F16 on C15 axial | 10.5 |
| 3 | H17-N1-N2-C3 28°; N1-N2-C3-N4 13°; C3-N4-O5-H20 179°; N2-C3-C6-C7 28°; C3 on C6 equatorial; C15 on C10 equatorial; C12 on C11 axial; C9 on C10 axial; C6 on C11 equatorial; F16 on C15 axial | 20.7 |
| 4 | H17-N1-N2-C3 158°; N1-N2-C3-N4 112°; C3-N4-O5-H20 179°; N2-C3-C6-C7 30°; C3 on C6 equatorial; C15 on C10 equatorial; C12 on C11 axial; C9 on C10 axial; C6 on C11 equatorial; F16 on C15 axial | 21.5 |
| 5 | H17-N1-N2-C3 63°; N1-N2-C3-N4 1°; C3-N4-O5-H20 -179°; N2-C3-C6-C7 28°; C3 on C6 equatorial; C15 on C10 equatorial; C12 on C11 axial; C9 on C10 axial; C6 on C11 equatorial; F16 on C15 axial | 23.3 |

NN/C(=N/O)[C@@H]1CCC[C@H]2[C@@H]1CCN[C@H]2F

| conformer | shape | ΔE (kJ/mol) |
| --- | --- | --- |
| 1 | H17-N1-N2-C3 29°; N1-N2-C3-N4 13°; C3-N4-O5-H20 177°; N2-C3-C6-C7 28°; C3 on C6 equatorial; C15 on C10 equatorial; C12 on C11 axial; C9 on C10 axial; C6 on C11 equatorial; F16 on C15 equatorial | 0.0 |
| 2 | H17-N1-N2-C3 -26°; N1-N2-C3-N4 -13°; C3-N4-O5-H20 175°; N2-C3-C6-C7 22°; C3 on C6 equatorial; C15 on C10 equatorial; C12 on C11 axial; C9 on C10 axial; C6 on C11 equatorial; F16 on C15 equatorial | 0.9 |
| 3 | H17-N1-N2-C3 28°; N1-N2-C3-N4 13°; C3-N4-O5-H20 177°; N2-C3-C6-C7 27°; C3 on C6 equatorial; C15 on C10 equatorial; C12 on C11 axial; C9 on C10 axial; C6 on C11 equatorial; F16 on C15 equatorial | 4.6 |
| 4 | H17-N1-N2-C3 87°; N1-N2-C3-N4 -14°; C3-N4-O5-H20 174°; N2-C3-C6-C7 23°; C3 on C6 equatorial; C15 on C10 equatorial; C12 on C11 axial; C9 on C10 axial; C6 on C11 equatorial; F16 on C15 equatorial | 5.5 |
| 5 | H17-N1-N2-C3 -87°; N1-N2-C3-N4 15°; C3-N4-O5-H20 -176°; N2-C3-C6-C7 -136°; C3 on C6 equatorial; C15 on C10 equatorial; C12 on C11 axial; C9 on C10 axial; C6 on C11 equatorial; F16 on C15 equatorial | 13.0 |